**Acidities of N#CC1CCOCO1 (computed, isolated molecules, 298.15 K, ±1.9 kJ/mol)**

ion formed,atom,deprotonation enthalpy (kJ/mol)
N#C[C-]1CCOCO1,C,1547